# Computed conformers of O=C(N[SiH3])N[SiH3] (gas phase, atoms numbered as in the SMILES, hydrogens last, from a machine-learned potential, ±0.4 kJ/mol)

conformer	shape	energy above the lowest (kJ/mol)
1	O1-C2-N3-Si4 0°; O1-C2-N5-Si6 0°	0.0
2	O1-C2-N3-Si4 164°; O1-C2-N5-Si6 0°	8.3
3	O1-C2-N3-Si4 128°; O1-C2-N5-Si6 128°	31.7